Conformers (computed, isolated molecules, atoms numbered as in the SMILES, hydrogens last, ±0.1 kcal/mol)

O=C(O)C[C@H]1C(=O)N[C@H]1Oc1ccccc1:

conformer,shape,energy above the lowest (kcal/mol)
1,O1-C2-O3-H17 0°; O1-C2-C4-C5 -14°; C2-C4-C5-C6 164°; N8-C9-O10-C11 -172°; C9-O10-C11-C12 -10°,0.00
2,O1-C2-O3-H17 0°; O1-C2-C4-C5 -11°; C2-C4-C5-C6 -172°; N8-C9-O10-C11 -77°; C9-O10-C11-C12 -178°,0.02
3,O1-C2-O3-H17 0°; O1-C2-C4-C5 -6°; C2-C4-C5-C6 -172°; N8-C9-O10-C11 -86°; C9-O10-C11-C12 105°,1.25
4,O1-C2-O3-H17 -180°; O1-C2-C4-C5 133°; C2-C4-C5-C6 80°; N8-C9-O10-C11 -76°; C9-O10-C11-C12 -179°; hydrogen bond O3-H···O7 1.82 Å,2.06
5,O1-C2-O3-H17 0°; O1-C2-C4-C5 28°; C2-C4-C5-C6 87°; N8-C9-O10-C11 -173°; C9-O10-C11-C12 171°,2.11

O=C(O)C[C@H]1C(=O)N[C@@H]1Oc1ccccc1:

conformer,shape,energy above the lowest (kcal/mol)
1,O1-C2-O3-H17 0°; O1-C2-C4-C5 -10°; C2-C4-C5-C6 -50°; N8-C9-O10-C11 77°; C9-O10-C11-C12 180°,0.00
2,O1-C2-O3-H17 1°; O1-C2-C4-C5 -9°; C2-C4-C5-C6 -54°; N8-C9-O10-C11 180°; C9-O10-C11-C12 -178°,0.65
3,O1-C2-O3-H17 0°; O1-C2-C4-C5 -8°; C2-C4-C5-C6 -179°; N8-C9-O10-C11 -62°; C9-O10-C11-C12 -96°,1.81
4,O1-C2-O3-H17 -5°; O1-C2-C4-C5 112°; C2-C4-C5-C6 -166°; N8-C9-O10-C11 -167°; C9-O10-C11-C12 -56°,1.95

O=C(O)C[C@H]1C(=O)N[C@H]1[N+](=O)[O-]:

conformer,shape,energy above the lowest (kcal/mol)
1,O1-C2-O3-H13 1°; O1-C2-C4-C5 -16°; C2-C4-C5-C6 177°; N8-C9-N10-O11 -176°,0.00
2,O1-C2-O3-H13 -1°; O1-C2-C4-C5 0°; C2-C4-C5-C6 -44°; N8-C9-N10-O11 158°,1.02
3,O1-C2-O3-H13 0°; O1-C2-C4-C5 24°; C2-C4-C5-C6 86°; N8-C9-N10-O11 9°,1.19
4,O1-C2-O3-H13 2°; O1-C2-C4-C5 -143°; C2-C4-C5-C6 73°; N8-C9-N10-O11 4°,2.24

O=C(O)C[C@H]1C(=O)N[C@@H]1[N+](=O)[O-]:

conformer,shape,energy above the lowest (kcal/mol)
1,O1-C2-O3-H13 0°; O1-C2-C4-C5 -9°; C2-C4-C5-C6 -51°; N8-C9-N10-O11 -168°,0.00
2,O1-C2-O3-H13 0°; O1-C2-C4-C5 3°; C2-C4-C5-C6 -170°; N8-C9-N10-O11 -46°,1.29
3,O1-C2-O3-H13 1°; O1-C2-C4-C5 39°; C2-C4-C5-C6 -163°; N8-C9-N10-O11 49°,2.39
4,O1-C2-O3-H13 0°; O1-C2-C4-C5 -148°; C2-C4-C5-C6 -176°; N8-C9-N10-O11 136°,2.48
5,O1-C2-O3-H13 -2°; O1-C2-C4-C5 153°; C2-C4-C5-C6 -40°; N8-C9-N10-O11 -172°,2.59

O=C(O)C[C@H]1C(=O)N[C@@H]1c1ccc(F)cc1:

conformer,shape,energy above the lowest (kcal/mol)
1,O1-C2-O3-H17 0°; O1-C2-C4-C5 10°; C2-C4-C5-C6 -168°; N8-C9-C10-C11 -23°,0.00
2,O1-C2-O3-H17 0°; O1-C2-C4-C5 76°; C2-C4-C5-C6 -168°; N8-C9-C10-C11 -26°,0.40
3,O1-C2-O3-H17 1°; O1-C2-C4-C5 -5°; C2-C4-C5-C6 -49°; N8-C9-C10-C11 150°,0.53

O=C(O)C[C@H]1CC(=O)N1:

conformer,shape,energy above the lowest (kcal/mol)
1,O1-C2-O3-H10 0°; O1-C2-C4-C5 4°; C2-C4-C5-C6 -164°,0.00
2,O1-C2-O3-H10 0°; O1-C2-C4-C5 -2°; C2-C4-C5-C6 73°,1.46
3,O1-C2-O3-H10 -1°; O1-C2-C4-C5 -139°; C2-C4-C5-C6 -174°,1.82